## Bond dissociation enthalpies (calculated, isolated molecules, 298.15 K, from a machine-learned potential, ±0.5 kcal/mol)

### FCCCCl

bond: radicals formed; bond dissociation enthalpy (kcal/mol)
- C-F: fluorine atom, [F] + [CH2]CCCl; 113.5
- C-H: F[CH]CCCl + hydrogen atom, [H]; 100.2
- C-H: FC[CH]CCl + hydrogen atom, [H]; 99.9
- C-H: FCC[CH]Cl + hydrogen atom, [H]; 98.1
- C-C: [CH2]F + [CH2]CCl; 92.0
- C-C: [CH2]CF + [CH2]Cl; 89.7
- C-Cl: [CH2]CCF + chlorine atom, [Cl]; 85.2

### CC(=O)CC(=O)CO

- O-H: CC(=O)CC(=O)C[O] + hydrogen atom, [H]; 106.4
- C-H: [CH2]C(=O)CC(=O)CO + hydrogen atom, [H]; 96.2
- C-H: CC(=O)[CH]C(=O)CO + hydrogen atom, [H]; 91.6
- C-O: [CH2]C(=O)CC(C)=O + hydroxyl radical, [OH]; 89.5
- C-C: methyl radical, [CH3] + O=[C]CC(=O)CO; 85.9
- C-C: CC(=O)C[C]=O + [CH2]O; 82.7
- C-H: CC(=O)CC(=O)[CH]O + hydrogen atom, [H]; 80.1
- C-C: [CH2]C(C)=O + O=[C]CO; 79.6
- C-C: acetyl radical, C[C]=O + [CH2]C(=O)CO; 76.4

### CC(=O)NCC=CN

- C-H: CC(=O)NC[C]=CN + hydrogen atom, [H]; 112.4
- C-H: CC(=O)NCC=[C]N + hydrogen atom, [H]; 106.5
- N-H: CC(=O)[N]CC=CN + hydrogen atom, [H]; 106.0
- C-N: [CH]=CCNC(C)=O + amino radical, [NH2]; 105.8
- C-C: [CH2]NC(C)=O + [CH]=CN; 99.1
- C-N: acetyl radical, C[C]=O + [NH]CC=CN; 98.9
- C-H: [CH2]C(=O)NCC=CN + hydrogen atom, [H]; 98.5
- N-H: CC(=O)NCC=C[NH] + hydrogen atom, [H]; 89.9
- C-C: methyl radical, [CH3] + NC=CCN[C]=O; 89.4
- C-H: CC(=O)N[CH]C=CN + hydrogen atom, [H]; 83.5
- C-N: CC([NH])=O + [CH2]C=CN; 81.6

### CC1CC(Br)C(=O)O1

- C-H: [CH2]C1CC(Br)C(=O)O1 + hydrogen atom, [H]; 103.2
- C-H: CC1[CH]C(Br)C(=O)O1 + hydrogen atom, [H]; 97.1
- C-H: C[C]1CC(Br)C(=O)O1 + hydrogen atom, [H]; 96.9
- C-H: CC1C[C](Br)C(=O)O1 + hydrogen atom, [H]; 92.5
- C-C: methyl radical, [CH3] + O=C1O[CH]CC1Br; 91.4
- C-Br: CC1C[CH]C(=O)O1 + bromine atom, [Br]; 62.9

### N#CC=CF

- C-C: [C]#N + [CH]=CF; 134.0
- C-F: [CH]=CC#N + fluorine atom, [F]; 125.1
- C-H: N#CC=[C]F + hydrogen atom, [H]; 114.4
- C-H: N#C[C]=CF + hydrogen atom, [H]; 110.1

### N#CC1CC(F)N1CN

- C-C: [C]#N + NCN1[CH]CC1F; 115.0
- C-F: N#CC1C[CH]N1CN + fluorine atom, [F]; 114.8
- C-H: N#CC1[CH]C(F)N1CN + hydrogen atom, [H]; 105.1
- N-H: N#CC1CC(F)N1C[NH] + hydrogen atom, [H]; 99.8
- C-H: N#CC1C[C](F)N1CN + hydrogen atom, [H]; 97.6
- C-H: N#CC1CC(F)N1[CH]N + hydrogen atom, [H]; 91.9
- C-H: N#C[C]1CC(F)N1CN + hydrogen atom, [H]; 85.9
- C-N: N#CC1CC(F)[N]1 + [CH2]N; 83.7
- C-N: [CH2]N1C(F)CC1C#N + amino radical, [NH2]; 83.4